## Enthalpies of isomers, computed (gas phase, 298.15 K)

### C5H10O2S3 (±0.8 kJ/mol)

| isomer | ΔH relative to the lowest isomer listed (kJ/mol) |
| --- | --- |
| C[S@](=O)CSSC[C@@H]1CO1 | 0.0 |
| C[S@](=O)CSSC[C@H]1CO1 | 5.2 |

### C15H21NOS2 (±3 kJ/mol)

| isomer | ΔH relative to the lowest isomer listed (kJ/mol) |
| --- | --- |
| O[C@H](c1ccccc1)[C@H]1NC[C@@H]2CCCS[C@H]2CS1 | 0.0 |
| C#C[C@]1(CC(=O)N2[C@H]3CCS[C@H]32)CCCCSCC1 | 256.3 |

### C12H14ClNS (±1 kJ/mol)

| isomer | ΔH relative to the lowest isomer listed (kJ/mol) |
| --- | --- |
| C=C[C@H](N/C=C\SC)c1ccc(Cl)cc1 | 0.0 |
| C=C[C@H](N/C=C/SC)c1ccc(Cl)cc1 | 3.4 |

### C7H14BClFN3O3 (±1.1 kJ/mol)

| isomer | ΔH relative to the lowest isomer listed (kJ/mol) |
| --- | --- |
| CN[C@H]1N[C@]2(B(O)O)N[C@H](CCl)O[C@@H]2[C@H]1F | 0.0 |
| CN[C@H]1N[C@]2(B(O)O)N[C@H](CCl)O[C@@H]2[C@@H]1F | 12.0 |

### C7H15NO2 (±1.9 kJ/mol)

| isomer | ΔH relative to the lowest isomer listed (kJ/mol) |
| --- | --- |
| CC(C)(C)COC(=O)CN | 0.0 |
| CC(C)COC(=O)[C@H](C)N | 0.5 |
| CCCNC(=O)CCCO | 1.1 |
| CC[C@H](CN)COC(C)=O | 13.5 |
| ON[C@H]1CCCCOCC1 | 249.6 |

### C12H22 (±0.9 kJ/mol)

| isomer | ΔH relative to the lowest isomer listed (kJ/mol) |
| --- | --- |
| CC(C)(C)[C@H]1CC[C@@H]1C1CCC1 | 0.0 |
| CC(C)(C)[C@H]1CC[C@H]1C1CCC1 | 13.4 |

### C12H22BrNO2 (±1.1 kJ/mol)

| isomer | ΔH relative to the lowest isomer listed (kJ/mol) |
| --- | --- |
| CCNC(=O)[C@@H]1[C@@H](Br)CCO[C@H]1C(C)(C)C | 0.0 |
| CCNC(=O)[C@H]1[C@H](Br)CCO[C@H]1C(C)(C)C | 7.4 |
| CCNC(=O)[C@H]1[C@@H](Br)CCO[C@H]1C(C)(C)C | 11.8 |
| CCNC(=O)[C@H]1[C@@H](Br)CCO[C@@H]1C(C)(C)C | 17.5 |

### C11H15FN2O5S2 (±1.3 kJ/mol)

| isomer | ΔH relative to the lowest isomer listed (kJ/mol) |
| --- | --- |
| CS(=O)(=O)[C@]1(F)O[C@@H](N)C[C@H]1S(=O)(=O)Nc1ccccc1 | 0.0 |
| CS(=O)(=O)[C@]1(F)O[C@H](N)C[C@@H]1S(=O)(=O)Nc1ccccc1 | 1.9 |
| CS(=O)(=O)[C@]1(F)O[C@@H](N)C[C@@H]1S(=O)(=O)Nc1ccccc1 | 3.5 |
| CS(=O)(=O)[C@]1(F)O[C@H](N)C[C@H]1S(=O)(=O)Nc1ccccc1 | 4.5 |